Computed conformers (gas phase, atoms numbered as in the SMILES, hydrogens last, ±0.1 kcal/mol)

O=C(O)[C@H](S)Cc1ccncc1

conformer: shape | energy above the lowest (kcal/mol)
1: O1-C2-O3-H13 -2°; O1-C2-C4-S5 82°; C2-C4-S5-H15 -60°; C2-C4-C6-C7 -64°; C4-C6-C7-C8 -82° | 0.00
2: O1-C2-O3-H13 -1°; O1-C2-C4-S5 96°; C2-C4-S5-H15 64°; C2-C4-C6-C7 -70°; C4-C6-C7-C8 -80° | 0.87
3: O1-C2-O3-H13 -1°; O1-C2-C4-S5 97°; C2-C4-S5-H15 63°; C2-C4-C6-C7 -71°; C4-C6-C7-C8 -83° | 0.87
4: O1-C2-O3-H13 2°; O1-C2-C4-S5 -94°; C2-C4-S5-H15 62°; C2-C4-C6-C7 -64°; C4-C6-C7-C8 -76° | 1.87
5: O1-C2-O3-H13 -178°; O1-C2-C4-S5 166°; C2-C4-S5-H15 -74°; C2-C4-C6-C7 72°; C4-C6-C7-C8 -80° | 1.98

S[C@H]1N[C@@H]1c1ccccc1

1: H11-S1-C2-N3 -157°; N3-C4-C5-C6 -124° | 0.00
2: H11-S1-C2-N3 -28°; N3-C4-C5-C6 -122° | 0.14

CN(C)C/C(CF)=N/O

1: C1-N2-C4-C5 -163°; N2-C4-C5-C6 65°; C4-C5-C6-F7 30°; C5-N8-O9-H20 177° | 0.00
2: C1-N2-C4-C5 -65°; N2-C4-C5-C6 84°; C4-C5-C6-F7 13°; C5-N8-O9-H20 178° | 1.24
3: C1-N2-C4-C5 66°; N2-C4-C5-C6 -180°; C4-C5-C6-F7 -1°; C5-N8-O9-H20 180° | 2.64

CN(C)C/C(CF)=N\O

1: C1-N2-C4-C5 66°; N2-C4-C5-C6 -138°; C4-C5-C6-F7 62°; C5-N8-O9-H20 -18°; hydrogen bond O9-H···N2 1.80 Å | 0.00
2: C1-N2-C4-C5 166°; N2-C4-C5-C6 -69°; C4-C5-C6-F7 -61°; C5-N8-O9-H20 179° | 0.05

COC/N=C/C#N

1: C1-O2-C3-N4 179°; O2-C3-N4-C5 0° | 0.00
2: C1-O2-C3-N4 -86°; O2-C3-N4-C5 -8° | 0.17

C=C(C)C/N=C(/COC(C)=O)OC

1: C1-C2-C4-N5 -125°; C2-C4-N5-C6 -180°; N5-C6-C7-O8 -3°; C6-C7-O8-C9 -75°; C7-O8-C9-C10 170° | 0.00
2: C1-C2-C4-N5 -125°; C2-C4-N5-C6 170°; N5-C6-C7-O8 -113°; C6-C7-O8-C9 -176°; C7-O8-C9-C10 -178° | 0.03
3: C1-C2-C4-N5 1°; C2-C4-N5-C6 -178°; N5-C6-C7-O8 -113°; C6-C7-O8-C9 -178°; C7-O8-C9-C10 -179° | 0.14
4: C1-C2-C4-N5 -119°; C2-C4-N5-C6 94°; N5-C6-C7-O8 -114°; C6-C7-O8-C9 -177°; C7-O8-C9-C10 -179° | 0.58